**Computed proton affinities of CC(C)(C)C1CCCC(NO)N1 (gas phase, 298.15 K, from a machine-learned potential, ±0.02 eV)**

ion formed: atom, proton affinity (eV)
CC(C)(C)C1CCCC(NO)[NH2+]1: N, 10.209